Conformers of N#CC1(B(O)OC(=O)O)CCCCC1, computed (isolated molecules, atoms numbered as in the SMILES, hydrogens last, from a machine-learned potential, ±0.1 kcal/mol)

conformer  shape                                                                                                                                                           energy above the lowest (kcal/mol)
1          C2-C3-B4-O5 125°; C3-B4-O5-H15 179°; C3-B4-O6-C7 -179°; B4-O6-C7-O8 0°; O6-C7-O9-H16 180°; C2 on C3 axial; B4 on C3 equatorial; hydrogen bond O5-H···O8 1.87 Å  0.00
2          C2-C3-B4-O5 99°; C3-B4-O5-H15 -177°; C3-B4-O6-C7 178°; B4-O6-C7-O8 1°; O6-C7-O9-H16 180°; C2 on C3 equatorial; B4 on C3 axial; hydrogen bond O5-H···O8 1.87 Å   0.43
3          C2-C3-B4-O5 2°; C3-B4-O5-H15 179°; C3-B4-O6-C7 -179°; B4-O6-C7-O8 0°; O6-C7-O9-H16 0°; C2 on C3 axial; B4 on C3 equatorial; hydrogen bond O5-H···O8 1.87 Å      2.29
4          C2-C3-B4-O5 -22°; C3-B4-O5-H15 6°; C3-B4-O6-C7 31°; B4-O6-C7-O8 25°; O6-C7-O9-H16 -177°; C2 on C3 axial; B4 on C3 equatorial                                    5.13